Bond dissociation enthalpies (calculated, gas phase, 298.15 K, from a machine-learned potential, ±0.5 kcal/mol):

CSC1CCN(c2ccccc2)C1

bond: radicals formed, bond dissociation enthalpy (kcal/mol)
C-S: methyl radical ([CH3]) + [S]C1CCN(c2ccccc2)C1, 74.1
C-S: C[S] + [CH]1CCN(c2ccccc2)C1, 71.0
C-N: CSC1CC[N]C1 + phenyl radical ([c]1ccccc1), 95.8
C-H: [CH2]SC1CCN(c2ccccc2)C1 + hydrogen atom ([H]), 93.6
C-H: CS[C]1CCN(c2ccccc2)C1 + hydrogen atom ([H]), 91.7
C-H: CSC1[CH]CN(c2ccccc2)C1 + hydrogen atom ([H]), 96.6
C-H: CSC1C[CH]N(c2ccccc2)C1 + hydrogen atom ([H]), 89.5
C-H: CSC1CCN(c2[c]cccc2)C1 + hydrogen atom ([H]), 112.5
C-H: CSC1CCN(c2c[c]ccc2)C1 + hydrogen atom ([H]), 112.2
C-H: CSC1CCN(c2cc[c]cc2)C1 + hydrogen atom ([H]), 113.8
C-H: CSC1[CH]N(c2ccccc2)CC1 + hydrogen atom ([H]), 87.2

CC(C)C1CC1C=CCCl

C-C: methyl radical ([CH3]) + C[CH]C1CC1C=CCCl, 86.5
C-C: isopropyl radical (C[CH]C) + ClCC=CC1[CH]C1, 97.3
C-C: CC(C)C1[CH]C1 + [CH]=CCCl, 111.6
C-C: [CH]=CC1CC1C(C)C + [CH2]Cl, 100.2
C-Cl: [CH2]C=CC1CC1C(C)C + chlorine atom ([Cl]), 68.8
C-H: [CH2]C(C)C1CC1C=CCCl + hydrogen atom ([H]), 101.9
C-H: C[C](C)C1CC1C=CCCl + hydrogen atom ([H]), 96.2
C-H: CC(C)[C]1CC1C=CCCl + hydrogen atom ([H]), 105.4
C-H: CC(C)C1[CH]C1C=CCCl + hydrogen atom ([H]), 108.2
C-H: CC(C)C1C[C]1C=CCCl + hydrogen atom ([H]), 94.4
C-H: CC(C)C1CC1[C]=CCCl + hydrogen atom ([H]), 106.9
C-H: CC(C)C1CC1C=[C]CCl + hydrogen atom ([H]), 109.1
C-H: CC(C)C1CC1C=C[CH]Cl + hydrogen atom ([H]), 82.1

NCc1ncc[nH]1

C-N: amino radical ([NH2]) + [CH2]c1ncc[nH]1, 75.2
C-C: [CH2]N + [c]1ncc[nH]1, 103.6
N-H: [NH]Cc1ncc[nH]1 + hydrogen atom ([H]), 99.8
C-H: N[CH]c1ncc[nH]1 + hydrogen atom ([H]), 81.8
C-H: NCc1n[c]c[nH]1 + hydrogen atom ([H]), 117.4
C-H: NCc1nc[c][nH]1 + hydrogen atom ([H]), 120.1
N-H: NCC1=NC=C[N]1 + hydrogen atom ([H]), 95.3